Calculated geometry (gas phase, Å, at the energy minimum)

O=C=C(Cc1ccccc1)C(=O)O, C10H8O3

21
O=C=C(Cc1ccccc1)C(=O)O C10H8O3
O -1.4189 1.7089 -1.5246
C -1.6072 0.9111 -0.7139
C -1.8180 -0.0092 0.2211
C -0.6765 -0.7808 0.8473
C 0.6581 -0.3693 0.2868
C 1.3286 0.7394 0.8025
C 2.5383 1.1523 0.2563
C 3.0910 0.4596 -0.8156
C 2.4287 -0.6458 -1.3375
C 1.2181 -1.0556 -0.7891
C -3.1867 -0.2701 0.6398
O -3.4935 -1.0888 1.4705
O -4.0941 0.5048 -0.0007
H -0.7048 -0.6187 1.9252
H -0.8482 -1.8446 0.6822
H 0.9003 1.2785 1.6382
H 3.0494 2.0109 0.6680
H 4.0328 0.7776 -1.2391
H 2.8547 -1.1905 -2.1681
H 0.7048 -1.9179 -1.1950
H -4.9569 0.2484 0.3456

Rotational constants (GHz): 1.841, 0.448, 0.412

O=C=C(Cc1ccccc1)C1CC1, C12H12O

25
O=C=C(Cc1ccccc1)C1CC1 C12H12O
O 2.1257 2.5871 -2.1287
C 1.2513 1.8694 -1.8436
C 0.2786 1.0501 -1.5080
C -0.7865 1.4957 -0.5310
C -0.7517 0.7057 0.7550
C -1.7679 -0.1891 1.0744
C -1.7153 -0.9363 2.2486
C -0.6416 -0.7920 3.1174
C 0.3792 0.1034 2.8071
C 0.3231 0.8438 1.6340
C 0.2404 -0.3095 -2.1099
C 0.7221 -1.4955 -1.3126
C 1.5154 -1.0095 -2.4909
H -1.7670 1.3789 -0.9986
H -0.6650 2.5582 -0.3140
H -2.6049 -0.3063 0.3979
H -2.5119 -1.6289 2.4819
H -0.5986 -1.3691 4.0300
H 1.2171 0.2228 3.4796
H 1.1243 1.5307 1.3907
H -0.6098 -0.4931 -2.7561
H 1.1112 -1.2941 -0.3263
H 0.1770 -2.4217 -1.4143
H 2.4454 -0.4977 -2.2907
H 1.5092 -1.6030 -3.3917

Rotational constants (GHz): 1.386, 0.527, 0.468

O=C=C(Cc1ccco1)C1CC1, C10H10O2

22
O=C=C(Cc1ccco1)C1CC1 C10H10O2
O 3.5478 0.8485 -0.0018
C 2.4630 0.4364 0.1078
C 1.2520 -0.0583 0.2466
C 0.3254 0.4701 1.3184
C -0.8753 1.1376 0.7471
C -2.1893 0.8029 0.6974
C -2.8466 1.8481 -0.0315
C -1.8778 2.7314 -0.3680
O -0.6679 2.3162 0.0964
C 0.7719 -1.0932 -0.7063
C 0.7038 -2.5285 -0.2493
C 1.7242 -2.1081 -1.2697
H 0.8564 1.1634 1.9716
H -0.0191 -0.3629 1.9341
H -2.6322 -0.0778 1.1281
H -3.8919 1.9281 -0.2700
H -1.8797 3.6607 -0.9061
H -0.0262 -0.7721 -1.3642
H -0.1315 -3.1254 -0.5821
H 1.0609 -2.7422 0.7471
H 1.5766 -2.4158 -2.2928
H 2.7556 -2.0590 -0.9529

Rotational constants (GHz): 1.553, 0.609, 0.496

O=C=C(Cc1ccco1)OC(F)(F)F, C8H5F3O3

19
O=C=C(Cc1ccco1)OC(F)(F)F C8H5F3O3
O 0.5951 -2.4140 0.9494
C 0.7998 -1.2743 0.8750
C 1.0253 0.0268 0.7795
C 0.0663 0.9903 0.1460
C -1.1686 0.3045 -0.3151
C -1.6469 -0.0306 -1.5393
C -2.8782 -0.7278 -1.3150
C -3.0462 -0.7653 0.0276
O -2.0142 -0.1425 0.6579
O 2.1545 0.5296 1.4432
C 3.2769 0.5791 0.6875
F 3.1072 1.2947 -0.4252
F 4.2203 1.1433 1.4132
F 3.6881 -0.6311 0.3171
H 0.5322 1.4786 -0.7097
H -0.1838 1.7636 0.8761
H -1.1796 0.1913 -2.4823
H -3.5419 -1.1418 -2.0522
H -3.8062 -1.1744 0.6663

Rotational constants (GHz): 1.676, 0.360, 0.335

O=C=C(Cc1ccco1)c1ccc(Cl)cc1, C13H9ClO2

25
O=C=C(Cc1ccco1)c1ccc(Cl)cc1 C13H9ClO2
O 2.6361 -2.5889 -1.1276
C 2.0518 -1.6616 -0.7422
C 1.3951 -0.6010 -0.3050
C 1.6238 -0.1795 1.1259
C 0.4433 -0.4509 1.9955
C -0.6824 -1.1908 1.8457
C -1.4206 -1.0483 3.0672
C -0.6849 -0.2331 3.8576
O 0.4587 0.1458 3.2203
C 0.4901 0.1222 -1.2120
C -0.2109 1.2432 -0.7615
C -1.0592 1.9455 -1.6106
C -1.2164 1.5257 -2.9214
Cl -2.2768 2.3918 -3.9806
C -0.5334 0.4116 -3.3947
C 0.3113 -0.2800 -2.5420
H 2.4999 -0.6905 1.5294
H 1.8549 0.8882 1.1556
H -0.9558 -1.7553 0.9719
H -2.3690 -1.4896 3.3152
H -0.8229 0.1618 4.8464
H -0.1123 1.5730 0.2626
H -1.5972 2.8113 -1.2539
H -0.6633 0.0942 -4.4186
H 0.8400 -1.1452 -2.9232

Rotational constants (GHz): 0.716, 0.266, 0.210

O=C=C(Cc1ccco1)c1ccc(F)cc1, C13H9FO2

25
O=C=C(Cc1ccco1)c1ccc(F)cc1 C13H9FO2
O 1.8199 -0.3065 -3.4004
C 1.3840 -0.4432 -2.3317
C 0.8905 -0.6081 -1.1173
C 1.8698 -0.6476 0.0304
C 1.7873 0.5664 0.8922
C 1.1932 1.7769 0.7540
C 1.4953 2.5100 1.9490
C 2.2460 1.6858 2.7155
O 2.4355 0.4907 2.0885
C -0.5631 -0.7523 -0.9270
C -1.0878 -0.9451 0.3530
C -2.4571 -1.0901 0.5522
C -3.2983 -1.0386 -0.5402
F -4.6226 -1.1722 -0.3546
C -2.8179 -0.8483 -1.8242
C -1.4515 -0.7051 -2.0090
H 2.8866 -0.7577 -0.3511
H 1.6780 -1.5340 0.6404
H 0.6058 2.0988 -0.0874
H 1.1875 3.5087 2.2014
H 2.6999 1.7841 3.6837
H -0.4324 -0.9699 1.2113
H -2.8679 -1.2349 1.5401
H -3.5057 -0.8130 -2.6556
H -1.0750 -0.5549 -3.0133

Rotational constants (GHz): 0.759, 0.340, 0.258